## Vibrations, computed (isolated molecules, harmonic)

### COC(=O)c1snnc1[C@@H](OC)[C@@H]1CCS[C@H](NN)C[C@@H]1C, C13H22N4O3S2

Frequencies (harmonic, cm-1): 16, 30, 36, 51, 74, 85, 94, 104, 117, 129, 144, 155, 167, 168, 179, 199, 210, 233, 251, 266, 272, 297, 314, 317, 328, 347, 368, 386, 405, 417, 450, 472, 487, 494, 544, 580, 621, 633, 684, 700, 732, 768, 779, 804, 824, 837, 845, 859, 919, 930, 952, 957, 960, 989, 1004, 1027, 1045, 1069, 1092, 1103, 1120, 1124, 1141, 1163, 1174, 1180, 1184, 1186, 1198, 1220, 1222, 1236, 1251, 1263, 1287, 1298, 1306, 1312, 1321, 1329, 1338, 1346, 1352, 1379, 1385, 1393, 1399, 1415, 1427, 1467, 1477, 1481, 1483, 1497, 1497, 1497, 1499, 1507, 1510, 1511, 1514, 1544, 1652, 1778, 3003, 3013, 3020, 3032, 3035, 3038, 3049, 3065, 3070, 3071, 3078, 3080, 3103, 3112, 3122, 3126, 3142, 3156, 3190, 3432, 3446, 3588
Zero-point energy: 952 kJ/mol
Entropy at 298.15 K (vibrations below 60 cm^-1 counted as 60): 671.7 J/(mol K)
Rotational constants (GHz): 0.469, 0.132, 0.119

### COC(=O)c1snnc1[C@@H](OC)[C@H]1CCS[C@@H](NN)C[C@@H]1C, C13H22N4O3S2

Frequencies (harmonic, cm-1): 15, 33, 45, 49, 57, 82, 92, 116, 124, 132, 142, 152, 153, 169, 187, 198, 210, 217, 238, 264, 288, 292, 298, 313, 334, 352, 393, 406, 427, 434, 467, 475, 524, 529, 582, 593, 609, 652, 674, 708, 716, 725, 757, 788, 802, 807, 845, 863, 913, 931, 961, 965, 976, 983, 994, 1010, 1031, 1065, 1072, 1086, 1124, 1128, 1135, 1153, 1168, 1176, 1183, 1190, 1216, 1220, 1226, 1232, 1242, 1256, 1264, 1291, 1297, 1304, 1309, 1327, 1341, 1351, 1359, 1369, 1393, 1402, 1410, 1419, 1421, 1472, 1475, 1484, 1489, 1496, 1499, 1501, 1505, 1511, 1514, 1519, 1528, 1546, 1668, 1788, 3013, 3026, 3029, 3034, 3038, 3046, 3052, 3066, 3068, 3068, 3081, 3097, 3104, 3105, 3123, 3126, 3151, 3153, 3186, 3396, 3536, 3567
Zero-point energy: 953 kJ/mol
Entropy at 298.15 K (vibrations below 60 cm^-1 counted as 60): 671.5 J/(mol K)
Rotational constants (GHz): 0.412, 0.149, 0.133

### CS(=O)(=O)c1nnc(C(F)(F)F)c(S)c1Br, C6H4BrF3N2O2S2

Frequencies (harmonic, cm-1): 22, 43, 50, 63, 121, 144, 174, 198, 212, 220, 226, 242, 258, 271, 299, 316, 346, 429, 462, 473, 476, 521, 525, 561, 574, 610, 673, 742, 761, 785, 790, 879, 973, 980, 983, 1084, 1120, 1185, 1186, 1212, 1240, 1265, 1355, 1368, 1384, 1401, 1450, 1455, 1517, 1550, 2688, 3070, 3175, 3203
Zero-point energy: 283 kJ/mol
Entropy at 298.15 K (vibrations below 60 cm^-1 counted as 60): 536.1 J/(mol K)
Rotational constants (GHz): 0.549, 0.246, 0.182

### O=C(O)[C@@H](Cc1ccc(F)cc1)c1ccncc1, C14H12FNO2

Frequencies (harmonic, cm-1): 22, 34, 37, 42, 59, 93, 142, 166, 192, 264, 310, 338, 357, 383, 421, 427, 453, 486, 512, 541, 590, 625, 645, 653, 678, 727, 747, 758, 780, 812, 831, 837, 852, 860, 890, 952, 960, 976, 979, 988, 1006, 1009, 1035, 1056, 1094, 1106, 1114, 1154, 1177, 1185, 1223, 1235, 1244, 1258, 1266, 1285, 1319, 1324, 1345, 1353, 1377, 1415, 1449, 1450, 1492, 1530, 1554, 1611, 1644, 1644, 1661, 1810, 3057, 3080, 3115, 3173, 3173, 3174, 3183, 3193, 3195, 3215, 3216, 3764
Zero-point energy: 612 kJ/mol
Entropy at 298.15 K (vibrations below 60 cm^-1 counted as 60): 525.0 J/(mol K)
Rotational constants (GHz): 0.624, 0.291, 0.228

### C=Cc1cc2csnc2cc1C(N)=O, C10H8N2OS

Frequencies (harmonic, cm-1): 62, 82, 84, 115, 175, 206, 245, 292, 316, 319, 363, 410, 444, 471, 489, 520, 580, 593, 650, 681, 718, 728, 752, 758, 780, 802, 843, 880, 896, 900, 916, 939, 1033, 1047, 1091, 1105, 1160, 1199, 1262, 1277, 1294, 1323, 1386, 1413, 1450, 1501, 1515, 1539, 1623, 1657, 1672, 1756, 3146, 3192, 3202, 3205, 3242, 3246, 3601, 3740
Zero-point energy: 424 kJ/mol
Entropy at 298.15 K (vibrations below 60 cm^-1 counted as 60): 455.7 J/(mol K)
Rotational constants (GHz): 1.149, 0.413, 0.316

### C(=N/Cc1nnon1)/N1[C@@H]2CCCC[C@H]2C[C@@H]2CNCC[C@@H]21, C15H24N6O

Frequencies (harmonic, cm-1): 22, 26, 55, 59, 85, 99, 128, 145, 183, 192, 199, 222, 267, 298, 321, 337, 350, 365, 378, 397, 412, 426, 449, 469, 485, 503, 513, 569, 641, 642, 659, 675, 700, 735, 768, 800, 815, 823, 839, 862, 880, 887, 892, 915, 942, 946, 962, 964, 980, 989, 996, 1007, 1016, 1037, 1046, 1048, 1071, 1078, 1092, 1099, 1118, 1136, 1140, 1147, 1153, 1176, 1195, 1214, 1222, 1238, 1244, 1261, 1265, 1287, 1291, 1305, 1322, 1323, 1330, 1343, 1347, 1357, 1361, 1364, 1365, 1376, 1381, 1384, 1389, 1394, 1402, 1408, 1416, 1426, 1451, 1471, 1484, 1486, 1489, 1492, 1495, 1497, 1499, 1502, 1508, 1509, 1598, 1693, 2928, 3009, 3016, 3020, 3023, 3023, 3025, 3029, 3030, 3043, 3046, 3050, 3064, 3068, 3076, 3078, 3080, 3081, 3085, 3088, 3091, 3102, 3108, 3519
Zero-point energy: 1051 kJ/mol
Entropy at 298.15 K (vibrations below 60 cm^-1 counted as 60): 581.3 J/(mol K)
Rotational constants (GHz): 0.496, 0.185, 0.147